Tautomers (computed, isolated molecules, 298.15 K, ±0.016 eV)

tautomer A,tautomer B,ΔH (A to B) (eV),ΔG (A to B) (eV)
C#CCC=CC=CO,C#CCC=CCC=O,-0.150,-0.174